# Calculated geometry and vibrations of C#Cc1cccc(NS(=O)(=O)[C@@H]2CCCNCC2)c1, C14H18N2O2S (isolated molecules, Å, at the energy minimum)

Vibrational wavenumbers, cm⁻¹: 12, 28, 37, 92, 105, 125, 133, 154, 176, 191, 233, 239, 274, 298, 311, 344, 361, 370, 390, 446, 467, 473, 484, 518, 525, 534, 550, 606, 622, 630, 654, 664, 703, 717, 755, 780, 809, 813, 845, 864, 888, 908, 909, 930, 942, 962, 978, 1002, 1016, 1050, 1055, 1078, 1112, 1115, 1140, 1177, 1189, 1191, 1202, 1209, 1239, 1262, 1270, 1280, 1301, 1308, 1325, 1334, 1343, 1360, 1372, 1386, 1398, 1405, 1422, 1426, 1480, 1485, 1492, 1495, 1505, 1510, 1523, 1528, 1629, 1651, 2167, 2968, 2977, 3032, 3039, 3056, 3064, 3067, 3077, 3080, 3093, 3110, 3180, 3195, 3214, 3228, 3462, 3566, 3586
Zero-point energy: 803 kJ/mol
Entropy at 298.15 K (vibrations below 60 cm^-1 counted as 60): 560.0 J/(mol K)
Rotational constants (GHz): 0.482, 0.237, 0.199

37
C#Cc1cccc(NS(=O)(=O)[C@@H]2CCCNCC2)c1
C -1.870 4.671 2.694
C -1.298 4.139 1.773
C -0.620 3.511 0.681
C -0.994 3.782 -0.638
C -0.317 3.165 -1.680
C 0.730 2.284 -1.438
C 1.090 2.000 -0.120
N 2.156 1.119 0.179
S 2.343 -0.350 -0.549
O 3.344 -1.010 0.227
O 2.528 -0.125 -1.946
C 0.782 -1.191 -0.344
C 0.480 -1.390 1.142
C -0.953 -1.830 1.433
C -1.461 -2.999 0.597
N -1.601 -2.607 -0.804
C -0.487 -2.964 -1.672
C 0.860 -2.521 -1.104
C 0.415 2.608 0.933
H -2.373 5.142 3.501
H -1.800 4.473 -0.831
H -0.599 3.380 -2.701
H 1.270 1.824 -2.251
H 2.405 1.065 1.156
H 0.047 -0.530 -0.810
H 0.661 -0.462 1.688
H 1.189 -2.126 1.527
H -1.020 -2.086 2.492
H -1.630 -0.991 1.256
H -2.443 -3.284 0.972
H -0.811 -3.876 0.718
H -2.455 -2.979 -1.189
H -0.653 -2.469 -2.629
H -0.427 -4.043 -1.866
H 1.563 -2.447 -1.932
H 1.256 -3.273 -0.421
H 0.691 2.389 1.957